**Calculated reaction thermochemistry (gas phase, 298.15 K, ±3 kJ/mol)**

| reaction | type | heat of reaction (kJ/mol) |
| --- | --- | --- |
| NC(=O)c1ccc2ccccc2c1 + O → N + O=C(O)c1ccc2ccccc2c1 | hydrolysis of the C(=O)-N bond | -1.1 |
| NC(=O)c1ccc2ccccc2c1 + O[N+](=O)[O-] → NC(=O)c1ccc2cc([N+](=O)[O-])ccc2c1 + O | nitration of the aromatic ring with nitric acid | -125.6 |
| NC(=O)c1ccc2ccccc2c1 + O[N+](=O)[O-] → NC(=O)c1ccc2c([N+](=O)[O-])cccc2c1 + O | nitration of the aromatic ring with nitric acid | -110.3 |
| NC(=O)c1ccc2ccccc2c1 + C → Cc1ccc2ccccc2c1 + NC=O | exchange of groups with methane | 33.8 |
| CSCNC(=O)C(N)OC(C)=O + O → CC(=O)OC(N)C(=O)O + CSCN | hydrolysis of the C(=O)-N bond | 39.9 |
| CSCNC(=O)C(N)OC(C)=O + O → CC(=O)O + CSCNC(=O)C(N)O | hydrolysis of the C(=O)-O bond | -1.2 |
| CSCNC(=O)C(N)OC(C)=O + OO → CC(=O)OC(N)C(=O)NCS(C)=O + O | oxidation of the sulfur atom with hydrogen peroxide | -209.7 |
| CSCNC(=O)C(N)OC(C)=O + ClCl → CSCNC(=O)C(N)OC(=O)CCl + Cl | chlorination of a saturated carbon | -91.1 |
| C=C(C)NC(C(=O)O)C(C)(C)C + CN → C=C(C)NC(C(=O)NC)C(C)(C)C + O | condensation of the acid with methylamine | -35.6 |
| C=C(C)NC(C(=O)O)C(C)(C)C + O → CC(C)(O)NC(C(=O)O)C(C)(C)C | addition of water to the C=C bond | -56.7 |
| C=C(C)NC(C(=O)O)C(C)(C)C + CO → C=C(C)NC(C(=O)OC)C(C)(C)C + O | esterification with methanol | -23.1 |
| C=C(C)NC(C(=O)O)C(C)(C)C + C → C=C(C)NCC(C)(C)C + CC(=O)O | exchange of groups with methane | 11.5 |
| O=C(NCCl)Nc1ccc(F)cc1 + O → Nc1ccc(F)cc1 + O=C(O)NCCl | hydrolysis of the C(=O)-N bond | 0.4 |
| O=C(NCCl)Nc1ccc(F)cc1 + O → O=C(NCO)Nc1ccc(F)cc1 + Cl | exchange of chlorine for hydroxyl | 2.6 |
| O=C(NCCl)Nc1ccc(F)cc1 + O[N+](=O)[O-] → O=C(NCCl)Nc1ccc(F)cc1[N+](=O)[O-] + O | nitration of the aromatic ring with nitric acid | -125.2 |
| O=C(NCCl)Nc1ccc(F)cc1 + O[N+](=O)[O-] → O=C(NCCl)Nc1ccc(F)c([N+](=O)[O-])c1 + O | nitration of the aromatic ring with nitric acid | -97.2 |
| Nc1nc(O)c[nH]1 + ClCl → Nc1nc(O)c(Cl)[nH]1 + Cl | chlorination of the aromatic ring | -104.9 |
| Nc1nc(O)c[nH]1 + O[N+](=O)[O-] → Nc1nc(O)c([N+](=O)[O-])[nH]1 + O | nitration of the aromatic ring with nitric acid | -147.5 |
| CN(C)CC(=O)Cc1ccccc1 + ClCl → CN(C)CC(=O)Cc1ccccc1Cl + Cl | chlorination of the aromatic ring | -122.9 |
| CN(C)CC(=O)Cc1ccccc1 + C → CCc1ccccc1 + CN(C)CC=O | exchange of groups with methane | 44.4 |
| CN(C)CC(=O)Cc1ccccc1 + ClCl → CN(C)CC(=O)Cc1cccc(Cl)c1 + Cl | chlorination of the aromatic ring | -124.7 |
| CN(C)CC(=O)Cc1ccccc1 + O[N+](=O)[O-] → CN(C)CC(=O)Cc1ccccc1[N+](=O)[O-] + O | nitration of the aromatic ring with nitric acid | -121.6 |
| C#CCC=CSC(C=C)CC(=O)O + Br → C#CCCC(Br)SC(C=C)CC(=O)O | addition of hydrogen bromide to the C=C bond | -64.9 |
| C#CCC=CSC(C=C)CC(=O)O + C=CC=C → C#CCC=CSC(CC(=O)O)C1CC=CCC1 | Diels-Alder reaction with 1,3-butadiene | -160.7 |
| C#CCC=CSC(C=C)CC(=O)O + C → C#CC + C=CC(CC(=O)O)SC=CC | exchange of groups with methane | 5.8 |
| C#CCC=CSC(C=C)CC(=O)O + C=CC=C → C#CCC1CC=CCC1SC(C=C)CC(=O)O | Diels-Alder reaction with 1,3-butadiene | -166.1 |
| CSc1nccc(C(C)C)n1 + OO → CC(C)c1ccnc(S(C)=O)n1 + O | oxidation of the sulfur atom with hydrogen peroxide | -183.7 |
| CSc1nccc(C(C)C)n1 + C → CC + CCc1ccnc(SC)n1 | exchange of groups with methane | 18.3 |
| CSc1nccc(C(C)C)n1 + ClCl → CSc1ncc(Cl)c(C(C)C)n1 + Cl | chlorination of the aromatic ring | -114.2 |
| CSc1nccc(C(C)C)n1 + ClCl → CSc1nccc(C(C)(C)Cl)n1 + Cl | chlorination of a saturated carbon | -129.0 |
| Nc1cnccc1C(F)(F)F + O[N+](=O)[O-] → Nc1c(C(F)(F)F)ccnc1[N+](=O)[O-] + O | nitration of the aromatic ring with nitric acid | -120.0 |
| Nc1cnccc1C(F)(F)F + ClCl → Nc1c(C(F)(F)F)ccnc1Cl + Cl | chlorination of the aromatic ring | -132.6 |
| Nc1cnccc1C(F)(F)F + ClCl → Nc1cnc(Cl)cc1C(F)(F)F + Cl | chlorination of the aromatic ring | -123.1 |
| Nc1cnccc1C(F)(F)F + O[N+](=O)[O-] → Nc1cncc([N+](=O)[O-])c1C(F)(F)F + O | nitration of the aromatic ring with nitric acid | -80.8 |
| Nc1ccccc1C(F)(F)F + O[N+](=O)[O-] → Nc1ccc([N+](=O)[O-])cc1C(F)(F)F + O | nitration of the aromatic ring with nitric acid | -128.6 |
| Nc1ccccc1C(F)(F)F + ClCl → Nc1ccc(Cl)cc1C(F)(F)F + Cl | chlorination of the aromatic ring | -118.0 |
| Nc1ccccc1C(F)(F)F + O[N+](=O)[O-] → Nc1cccc([N+](=O)[O-])c1C(F)(F)F + O | nitration of the aromatic ring with nitric acid | -85.9 |
| Nc1ccccc1C(F)(F)F + ClCl → Nc1cc(Cl)ccc1C(F)(F)F + Cl | chlorination of the aromatic ring | -122.3 |
| COCCC(C)OC(=O)CC#N + O → COCCC(C)OC(=O)CC(N)=O | addition of water to the C≡N bond | -81.4 |
| COCCC(C)OC(=O)CC#N + O → COCCC(C)O + N#CCC(=O)O | hydrolysis of the C(=O)-O bond | 21.7 |
| COCCC(C)OC(=O)CC#N + ClCl → COCCC(C)(Cl)OC(=O)CC#N + Cl | chlorination of a saturated carbon | -112.4 |
| COCCC(C)OC(=O)CC#N + C → CC(C)OC(=O)CC#N + CCOC | exchange of groups with methane | 17.1 |
| CC(=O)CNCCl + CN → CN=C(C)CNCCl + O | imine formation with methylamine | 4.8 |
| CC(=O)CNCCl + ClCl → CC(=O)C(Cl)NCCl + Cl | chlorination of a saturated carbon | -123.1 |
| CC(=O)CNCCl + C#N → CC(O)(C#N)CNCCl | addition of hydrogen cyanide to the carbonyl group | -40.2 |
| CC(=O)CNCCl + C → CC(C)=O + CNCCl | exchange of groups with methane | 17.1 |